## Calculated geometry (isolated molecules, Å, at the energy minimum)

25
C11H8N2O4
H 1.052 -1.665 3.087
C 0.198 -0.540 -2.111
H 1.009 0.546 2.212
H -1.060 0.095 3.295
C -1.924 0.948 1.608
O -2.730 -1.861 1.929
H 1.028 2.178 0.510
C 0.450 0.134 0.198
H -0.141 -1.837 -0.453
C 0.365 -0.150 1.678
C 0.803 1.415 -0.224
C 0.561 0.741 -2.493
C -1.080 -0.070 2.214
H -0.035 -1.277 -2.863
H 1.413 -2.058 1.390
C -1.601 -1.497 2.010
O 0.334 0.177 -4.716
O 0.980 2.189 -4.235
C 0.864 1.731 -1.573
C 0.145 -0.839 -0.756
C 0.695 -1.594 2.059
O -0.536 -2.328 1.953
H 1.137 2.716 -1.916
N 0.629 1.061 -3.926
N -2.555 1.786 1.123
SMILES: N#C[C@H]1C(=O)OC[C@H]1c1ccc([N+](=O)[O-])cc1

16
C6H10
C 1.509 -1.249 0.497
H 0.196 -0.454 1.913
H 0.422 1.439 -1.321
H -0.905 0.586 -2.110
H 2.909 -2.890 -0.199
C -1.560 1.018 0.538
H -1.948 0.682 1.500
H -2.405 1.175 -0.131
C -0.078 0.472 -1.410
C -0.580 0.012 -0.049
C 0.586 -0.200 0.925
H 1.135 0.739 1.033
H 0.632 -0.239 -1.830
C 2.250 -2.124 0.123
H -1.088 -0.948 -0.169
H -1.072 1.982 0.690
SMILES: C#CCC(C)C

30
C12H15NOS
H -0.154 -3.498 -0.342
C 0.760 -1.518 3.269
C 2.097 -1.152 3.173
C 2.633 -0.810 1.935
C -0.357 -1.286 -0.361
S -2.600 2.879 -1.038
H -0.434 3.930 -0.883
H -0.235 1.361 -0.007
H -2.586 0.569 -1.766
H -0.537 1.748 -3.005
C 0.496 -1.202 0.887
C 1.838 -0.836 0.796
C -0.157 -2.634 -1.029
C -0.956 3.383 -1.665
H 3.672 -0.523 1.857
C -0.629 1.059 -0.983
C -2.161 1.120 -0.924
O -0.035 -2.775 -2.219
H -1.082 -1.815 2.206
H -1.412 -1.307 -0.033
H 2.716 -1.126 4.058
H -1.089 4.037 -2.522
N -0.068 -0.238 -1.306
H 2.239 -0.563 -0.170
C -0.224 2.098 -2.017
C -0.037 -1.542 2.128
H -2.567 0.720 0.003
H -0.324 -0.542 -2.238
H 0.335 -1.777 4.228
H 0.856 2.239 -2.034
SMILES: O=C[C@H](N[C@H]1CCSC1)c1ccccc1

34
C10H18F3OPS
H 1.306 -0.950 2.115
H -0.593 -2.109 -3.759
C -0.169 1.827 1.070
C -0.860 2.991 1.741
C -2.124 -0.607 -1.482
F -0.242 4.150 1.384
H -0.685 -1.585 0.872
C 2.013 0.598 0.795
H -2.588 0.360 -1.295
F 1.432 1.660 2.830
H 3.031 0.554 1.180
H -0.200 2.044 -0.004
H -2.333 -0.872 -2.518
O 1.429 -1.656 -3.686
H -1.906 0.610 0.847
S -1.335 0.115 3.018
H 1.807 -1.530 0.547
P -0.302 -0.518 -1.266
F -2.141 3.073 1.289
H -2.574 -1.358 -0.829
C -0.178 -0.659 0.590
H -0.101 0.171 3.524
H 1.058 -2.528 -1.229
C -0.913 0.500 1.282
C 0.122 -2.257 -1.720
C 0.318 -2.400 -3.225
H -0.884 2.935 2.825
H 0.527 -3.438 -3.477
H -0.658 -2.936 -1.364
C 1.282 -0.717 1.048
C 1.307 1.771 1.436
H 1.788 2.710 1.167
H 2.074 0.792 -0.278
H 1.292 -0.740 -3.427
SMILES: C[P@](CCO)[C@H]1CC[C@H](F)[C@H](C(F)F)[C@@H]1S

48
C13H24N4O5S2
C -0.534 4.221 1.294
N 1.114 -0.491 1.188
H 0.449 4.227 1.761
C -2.896 3.465 1.452
C 3.017 -1.848 -0.681
O -3.078 -0.499 -1.960
C 1.737 -1.775 1.487
C 2.234 -2.983 -2.639
H -0.427 3.973 0.237
H 0.296 -3.868 -2.472
H 1.561 -4.664 -1.538
O -4.235 2.649 -1.389
H -2.881 3.764 0.405
H 1.787 0.367 2.937
H 1.279 -1.190 -2.688
H 0.081 -3.493 0.028
N 0.359 1.619 2.124
C -3.740 1.617 -1.107
C 1.160 -3.694 -1.832
H 2.498 -3.512 0.528
H 1.119 -2.391 2.157
O 2.724 -1.166 -4.015
O -3.553 1.063 -3.403
S -1.460 1.091 0.149
C 0.776 -2.910 -0.580
H 2.607 -0.877 -0.976
H -0.937 5.231 1.360
H 2.661 -3.643 -3.391
H 3.469 -1.189 -3.397
H 0.956 2.098 1.463
H -3.640 0.047 0.338
H 0.235 -0.651 0.710
C 2.030 -2.571 0.222
H 0.120 -0.197 3.060
S -3.987 2.029 1.592
H 2.675 -1.577 2.014
C 0.846 0.285 2.390
N -3.420 0.631 -2.282
O 3.357 -2.627 -1.824
H 3.958 -1.666 -0.164
N 1.676 -1.857 -3.344
C -1.473 3.237 1.980
H -1.464 3.430 3.057
H -1.592 1.165 2.535
H 0.250 -1.994 -0.865
C -3.303 1.075 0.232
C -1.027 1.783 1.841
H -3.383 4.265 2.007
SMILES: C[C@H]1CS[C@@H](C(=O)[N+](=O)[O-])S[C@H]1NCNC[C@H]1CC[C@@H](NO)OC1